Calculated positions (Å) and forces (eV/Å, ±0.009), distorted molecules. Atoms in the order of the SMILES, hydrogens last

C=C[C@@H]1CC[C@@H](c2ccc(Cl)cc2)C1=O

Energy above the relaxed shape: 2.143 eV

| atom | x (Å) | y (Å) | z (Å) | Fx (eV/Å) | Fy (eV/Å) | Fz (eV/Å) |
| --- | --- | --- | --- | --- | --- | --- |
| C1 | 2.244 | 3.662 | -1.600 | -0.873 | -2.867 | 0.863 |
| C2 | 1.971 | 2.872 | -0.519 | 0.396 | 0.319 | -1.353 |
| C3 | 1.633 | 1.401 | -0.595 | 0.683 | -0.033 | 0.404 |
| C4 | 1.245 | 0.777 | -1.959 | -2.015 | 0.628 | 3.609 |
| C5 | 0.382 | -0.443 | -1.445 | 1.150 | 0.625 | -4.173 |
| C6 | -0.386 | 0.014 | -0.322 | -3.536 | 1.230 | 0.426 |
| C7 | -1.059 | -0.991 | 0.570 | -0.553 | 1.177 | 1.259 |
| C8 | -0.877 | -2.378 | 0.340 | 0.062 | 1.614 | -0.746 |
| C9 | -1.489 | -3.304 | 1.100 | -1.401 | 0.538 | 2.624 |
| C10 | -2.249 | -2.862 | 2.210 | -0.678 | -1.462 | -0.080 |
| Cl11 | -3.059 | -4.099 | 3.291 | 0.845 | 1.149 | -1.106 |
| C12 | -2.496 | -1.545 | 2.445 | 0.601 | 3.555 | 0.330 |
| C13 | -1.863 | -0.464 | 1.665 | 1.242 | -13.779 | -3.068 |
| C14 | 0.458 | 1.025 | 0.380 | 2.532 | -2.283 | -7.033 |
| O15 | 0.286 | 1.448 | 1.409 | -1.119 | 3.195 | 7.394 |
| H16 | 2.184 | 3.236 | -2.612 | 0.098 | 0.396 | 0.508 |
| H17 | 2.514 | 4.658 | -1.463 | 0.349 | 1.484 | 0.042 |
| H18 | 2.040 | 3.264 | 0.491 | -0.024 | 0.101 | -0.109 |
| H19 | 2.526 | 0.829 | -0.203 | -0.785 | 0.441 | -0.146 |
| H20 | 2.092 | 0.554 | -2.504 | 1.383 | -0.634 | -1.420 |
| H21 | 0.604 | 1.521 | -2.403 | -0.199 | -0.004 | -0.774 |
| H22 | 1.055 | -1.183 | -1.148 | 1.167 | -1.374 | 0.446 |
| H23 | -0.143 | -0.808 | -2.346 | -0.249 | -0.154 | 0.782 |
| H24 | -1.243 | 0.701 | -0.701 | 1.131 | -0.884 | 0.320 |
| H25 | -0.299 | -2.732 | -0.498 | 0.149 | 0.222 | -0.143 |
| H26 | -1.414 | -4.332 | 0.970 | 0.325 | -1.580 | -0.469 |
| H27 | -3.086 | -1.193 | 3.302 | 0.156 | -0.601 | -0.384 |
| H28 | -1.921 | 0.429 | 1.869 | -0.833 | 8.980 | 1.997 |

CCc1ccc(Cl)o1

Energy above the relaxed shape: 0.907 eV

| atom | x (Å) | y (Å) | z (Å) | Fx (eV/Å) | Fy (eV/Å) | Fz (eV/Å) |
| --- | --- | --- | --- | --- | --- | --- |
| C1 | -2.210 | 0.318 | -0.275 | 0.783 | 0.498 | -1.387 |
| C2 | -1.250 | -0.197 | 0.770 | 1.550 | 4.413 | 0.595 |
| C3 | 0.205 | -0.106 | 0.402 | 1.881 | 0.109 | -1.847 |
| C4 | 1.355 | 0.635 | 0.738 | -1.930 | -5.418 | -4.828 |
| C5 | 2.449 | 0.140 | -0.095 | -1.925 | 0.909 | 0.754 |
| C6 | 1.862 | -0.738 | -0.933 | 0.319 | -0.190 | -0.049 |
| Cl7 | 2.603 | -1.667 | -2.141 | -0.088 | -0.128 | -0.232 |
| O8 | 0.553 | -0.935 | -0.720 | -0.230 | 0.638 | 1.257 |
| H9 | -1.989 | 1.402 | -0.523 | -0.109 | -1.320 | 0.131 |
| H10 | -3.232 | 0.296 | 0.095 | -0.036 | -0.334 | -0.216 |
| H11 | -2.033 | -0.327 | -1.176 | -0.748 | 0.849 | 0.520 |
| H12 | -1.454 | -1.139 | 1.063 | -0.827 | -3.185 | 0.925 |
| H13 | -1.361 | 0.482 | 1.647 | 0.138 | -0.659 | -0.225 |
| H14 | 1.264 | 1.180 | 1.525 | 0.394 | 3.786 | 4.638 |
| H15 | 3.431 | 0.519 | -0.126 | 0.831 | 0.033 | -0.036 |

NCCB[C@@H]1CO1

Energy above the relaxed shape: 9.393 eV

| atom | x (Å) | y (Å) | z (Å) | Fx (eV/Å) | Fy (eV/Å) | Fz (eV/Å) |
| --- | --- | --- | --- | --- | --- | --- |
| N1 | -1.921 | 0.427 | 0.578 | 10.970 | 0.054 | 3.399 |
| C2 | -0.919 | 1.221 | -0.265 | -12.540 | 1.477 | -3.278 |
| C3 | 0.443 | 1.235 | -0.081 | -5.401 | 11.229 | 4.217 |
| B4 | 1.265 | 0.295 | 0.223 | 7.435 | -11.842 | -1.433 |
| C5 | 0.598 | -0.863 | -0.769 | 17.446 | 1.405 | 8.971 |
| C6 | 1.219 | -2.390 | 0.081 | -3.393 | -1.344 | 1.917 |
| O7 | 1.865 | -2.020 | -0.940 | -0.239 | 1.547 | -3.075 |
| H8 | -2.741 | 0.250 | 0.290 | -7.227 | -1.110 | -2.415 |
| H9 | -1.688 | 0.701 | 1.532 | -1.357 | -0.477 | -0.377 |
| H10 | -1.747 | 2.106 | -0.154 | 3.828 | 0.699 | 0.338 |
| H11 | -1.400 | 1.235 | -1.293 | 1.601 | -1.574 | 0.081 |
| H12 | 0.422 | 1.740 | 0.981 | 0.430 | -0.044 | -0.426 |
| H13 | 0.777 | 2.089 | -0.511 | 1.668 | 2.566 | -1.699 |
| H14 | 2.466 | 0.303 | 0.729 | -2.157 | -0.164 | -0.763 |
| H15 | -0.177 | -1.134 | -1.062 | -12.227 | -4.478 | -5.216 |
| H16 | 1.688 | -2.403 | 1.066 | 0.044 | 0.592 | 0.021 |
| H17 | 0.420 | -3.238 | 0.019 | 1.118 | 1.466 | -0.264 |

C[S@@](=O)CSSCc1ccc(N)cc1

Energy above the relaxed shape: 1.608 eV

| atom | x (Å) | y (Å) | z (Å) | Fx (eV/Å) | Fy (eV/Å) | Fz (eV/Å) |
| --- | --- | --- | --- | --- | --- | --- |
| C1 | -0.129 | -2.208 | 2.387 | 5.294 | -3.548 | 2.475 |
| S2 | 0.950 | -0.956 | 3.256 | -0.696 | -1.707 | -0.970 |
| O3 | 1.825 | -0.460 | 2.179 | 0.472 | 0.342 | -0.070 |
| C4 | -0.367 | 0.219 | 3.511 | 1.710 | 0.476 | 2.122 |
| S5 | -1.196 | 0.865 | 2.171 | -1.810 | 0.072 | -1.974 |
| S6 | -0.287 | 2.538 | 1.552 | 0.913 | 0.343 | 0.273 |
| C7 | 1.053 | 1.985 | 0.376 | -1.853 | -3.458 | 1.371 |
| C8 | 0.404 | 1.226 | -0.726 | 0.840 | -2.420 | -2.373 |
| C9 | 0.707 | -0.188 | -0.915 | 0.972 | 1.374 | 2.950 |
| C10 | 0.234 | -0.911 | -1.948 | -1.232 | 1.462 | -0.924 |
| C11 | -0.567 | -0.270 | -2.900 | -0.545 | -2.788 | -2.412 |
| N12 | -1.098 | -1.097 | -3.980 | -0.572 | 2.097 | 1.854 |
| C13 | -0.862 | 1.054 | -2.852 | 1.588 | 0.485 | 2.193 |
| C14 | -0.312 | 1.781 | -1.795 | -0.111 | 1.359 | 1.925 |
| H15 | -0.831 | -2.624 | 3.048 | -1.078 | -0.351 | 0.913 |
| H16 | -0.515 | -1.798 | 1.564 | -1.425 | 1.604 | -3.250 |
| H17 | 0.656 | -3.160 | 2.114 | -2.127 | 2.813 | 0.568 |
| H18 | 0.128 | 1.017 | 4.059 | 0.141 | 0.318 | -0.006 |
| H19 | -0.988 | -0.233 | 4.267 | -0.752 | -0.311 | 0.010 |
| H20 | 1.780 | 1.311 | 0.879 | -0.575 | 0.679 | -0.018 |
| H21 | 1.491 | 2.847 | 0.084 | 1.333 | 2.839 | -0.981 |
| H22 | 1.318 | -0.710 | -0.139 | -0.499 | 0.657 | -0.654 |
| H23 | 0.389 | -1.935 | -2.053 | 0.455 | -1.512 | -0.042 |
| H24 | -1.250 | -0.580 | -4.812 | -0.214 | 0.483 | -0.605 |
| H25 | -0.603 | -1.906 | -4.193 | 1.089 | -1.382 | -0.045 |
| H26 | -1.400 | 1.598 | -3.538 | -1.251 | 0.640 | -1.694 |
| H27 | -0.518 | 2.859 | -1.648 | -0.066 | -0.568 | -0.636 |

C#C/C=C/[C@@H](C=O)CF

Energy above the relaxed shape: 1.055 eV

| atom | x (Å) | y (Å) | z (Å) | Fx (eV/Å) | Fy (eV/Å) | Fz (eV/Å) |
| --- | --- | --- | --- | --- | --- | --- |
| C1 | -2.173 | 3.420 | 0.428 | 11.035 | -12.007 | 1.172 |
| C2 | -1.275 | 2.438 | 0.518 | -5.802 | 6.312 | -0.603 |
| C3 | -0.298 | 1.408 | 0.638 | -0.109 | 0.249 | 0.052 |
| C4 | -0.347 | 0.259 | -0.048 | -0.022 | -0.093 | -0.069 |
| C5 | 0.673 | -0.830 | 0.093 | -0.006 | 0.010 | -0.030 |
| C6 | 0.014 | -2.031 | 0.743 | 0.014 | 0.011 | 0.015 |
| O7 | -0.106 | -3.104 | 0.205 | 0.000 | -0.020 | -0.016 |
| C8 | 1.289 | -1.220 | -1.237 | -0.001 | -0.004 | 0.026 |
| F9 | 1.987 | -0.136 | -1.742 | 0.011 | 0.011 | -0.005 |
| H10 | -2.804 | 4.106 | 0.360 | -5.087 | 5.513 | -0.561 |
| H11 | 0.526 | 1.594 | 1.317 | -0.011 | 0.021 | 0.010 |
| H12 | -1.165 | 0.082 | -0.738 | -0.002 | 0.003 | -0.003 |
| H13 | 1.460 | -0.487 | 0.771 | 0.012 | 0.000 | 0.011 |
| H14 | -0.375 | -1.855 | 1.760 | -0.012 | 0.003 | 0.010 |
| H15 | 0.524 | -1.499 | -1.958 | -0.014 | -0.008 | -0.011 |
| H16 | 1.984 | -2.048 | -1.117 | -0.008 | 0.001 | 0.000 |

CC(=O)OC[C@@H](O)C#N

Energy above the relaxed shape: 3.666 eV

| atom | x (Å) | y (Å) | z (Å) | Fx (eV/Å) | Fy (eV/Å) | Fz (eV/Å) |
| --- | --- | --- | --- | --- | --- | --- |
| C1 | 1.747 | -1.827 | -1.094 | 0.511 | -2.610 | 0.884 |
| C2 | 1.096 | -0.870 | -0.121 | 0.120 | -1.411 | 5.401 |
| O3 | 1.053 | -1.094 | 1.316 | -0.194 | 1.701 | -8.641 |
| O4 | 0.625 | 0.212 | -0.774 | 2.142 | -4.098 | 0.000 |
| C5 | 0.030 | 1.110 | 0.017 | -5.588 | 4.157 | -5.625 |
| C6 | -1.545 | 0.714 | 0.190 | 3.125 | 7.780 | -0.829 |
| O7 | -1.678 | -0.252 | 0.988 | -3.914 | -4.550 | 1.622 |
| C8 | -2.009 | 2.050 | 1.046 | -0.328 | -1.295 | -2.021 |
| N9 | -2.531 | 2.969 | 1.522 | 0.256 | 0.026 | 0.229 |
| H10 | 2.572 | -1.327 | -1.663 | -1.015 | -0.425 | 0.337 |
| H11 | 1.037 | -2.456 | -1.763 | 0.830 | 1.819 | 0.874 |
| H12 | 2.192 | -2.679 | -0.461 | -0.327 | 1.502 | -0.807 |
| H13 | 0.115 | 2.115 | -0.637 | -0.450 | -1.948 | 1.883 |
| H14 | 0.459 | 1.200 | 0.885 | 2.250 | 0.533 | 4.915 |
| H15 | -2.079 | 0.796 | -0.810 | 0.388 | -0.712 | 1.336 |
| H16 | -0.957 | -0.702 | 1.357 | 2.193 | -0.470 | 0.445 |

NC[C@@H]1CC[C@H](F)C1

Energy above the relaxed shape: 6.921 eV

| atom | x (Å) | y (Å) | z (Å) | Fx (eV/Å) | Fy (eV/Å) | Fz (eV/Å) |
| --- | --- | --- | --- | --- | --- | --- |
| N1 | 0.419 | 1.395 | 2.308 | -11.124 | -2.338 | -2.469 |
| C2 | 0.942 | 0.785 | 1.247 | 5.741 | 1.975 | -4.351 |
| C3 | 0.042 | 0.698 | 0.092 | 0.467 | 0.484 | -2.583 |
| C4 | -1.055 | -0.348 | 0.313 | -1.532 | 1.873 | 0.902 |
| C5 | -1.195 | -1.119 | -0.983 | -13.734 | 4.070 | 2.487 |
| C6 | -0.053 | -1.147 | -1.582 | 9.918 | -2.411 | -4.654 |
| F7 | 0.579 | -2.430 | -0.989 | 0.047 | 1.519 | -0.624 |
| C8 | 0.897 | 0.149 | -1.066 | -16.613 | 3.965 | -4.398 |
| H9 | 0.955 | 1.522 | 2.964 | 7.365 | 2.028 | 8.426 |
| H10 | -0.362 | 0.769 | 2.780 | 1.717 | 1.622 | -1.400 |
| H11 | 1.866 | 1.499 | 0.881 | -2.009 | -0.641 | 0.499 |
| H12 | 1.672 | -0.035 | 1.260 | -1.090 | -1.224 | 0.861 |
| H13 | -0.400 | 1.711 | -0.320 | 0.807 | -1.835 | 1.420 |
| H14 | -1.977 | 0.288 | 0.695 | 1.442 | -2.033 | -0.684 |
| H15 | -0.698 | -1.062 | 1.015 | 0.080 | -0.367 | 1.264 |
| H16 | -1.890 | -0.260 | -1.609 | 1.834 | -1.834 | 0.867 |
| H17 | -2.072 | -1.893 | -0.982 | 2.479 | 0.606 | -0.004 |
| H18 | -0.058 | -1.424 | -2.694 | 0.318 | 0.738 | 1.587 |
| H19 | 1.691 | -0.153 | -1.214 | 14.484 | -5.215 | -0.202 |
| H20 | 0.900 | 0.809 | -2.161 | -0.596 | -0.981 | 3.054 |

CC(C)/C=C\C(=O)CCC(=O)O

Energy above the relaxed shape: 0.151 eV

| atom | x (Å) | y (Å) | z (Å) | Fx (eV/Å) | Fy (eV/Å) | Fz (eV/Å) |
| --- | --- | --- | --- | --- | --- | --- |
| C1 | 1.664 | -1.428 | 1.702 | 0.077 | 0.030 | 0.060 |
| C2 | 0.500 | -0.546 | 2.160 | 2.998 | 1.381 | 1.339 |
| C3 | 0.407 | -0.516 | 3.683 | 0.047 | -0.012 | 0.011 |
| C4 | 0.692 | 0.843 | 1.629 | 0.059 | 0.025 | 0.015 |
| C5 | 0.285 | 1.341 | 0.451 | 0.007 | 0.003 | 0.047 |
| C6 | -0.469 | 0.598 | -0.581 | -0.015 | -0.002 | -0.011 |
| O7 | -0.670 | -0.602 | -0.537 | 0.007 | -0.005 | 0.033 |
| C8 | -0.996 | 1.433 | -1.731 | 0.022 | -0.006 | 0.005 |
| C9 | -1.640 | 0.579 | -2.801 | 0.009 | -0.011 | 0.000 |
| C10 | -0.623 | -0.284 | -3.498 | -0.045 | 0.014 | 0.009 |
| O11 | 0.566 | -0.105 | -3.489 | 0.035 | 0.004 | -0.002 |
| O12 | -1.205 | -1.282 | -4.189 | 0.000 | -0.003 | 0.005 |
| H13 | 2.614 | -1.026 | 2.056 | -0.005 | -0.016 | -0.014 |
| H14 | 1.553 | -2.435 | 2.104 | -0.006 | -0.006 | -0.002 |
| H15 | 1.693 | -1.489 | 0.616 | -0.002 | -0.003 | -0.020 |
| H16 | -0.342 | -0.926 | 1.776 | -3.154 | -1.435 | -1.440 |
| H17 | -0.417 | 0.111 | 4.021 | -0.017 | 0.008 | 0.002 |
| H18 | 1.329 | -0.126 | 4.116 | 0.001 | 0.004 | 0.013 |
| H19 | 0.253 | -1.521 | 4.076 | -0.001 | 0.009 | -0.003 |
| H20 | 1.251 | 1.514 | 2.277 | 0.003 | 0.012 | -0.015 |
| H21 | 0.512 | 2.374 | 0.219 | -0.004 | 0.008 | -0.013 |
| H22 | -0.166 | 2.009 | -2.142 | -0.008 | -0.001 | -0.002 |
| H23 | -1.711 | 2.153 | -1.325 | 0.000 | 0.003 | -0.002 |
| H24 | -2.410 | -0.067 | -2.384 | 0.001 | -0.004 | -0.005 |
| H25 | -2.111 | 1.200 | -3.563 | -0.007 | 0.004 | -0.006 |
| H26 | -0.487 | -1.769 | -4.613 | 0.002 | -0.002 | -0.005 |